Calculated conformers (gas phase, atoms numbered as in the SMILES, hydrogens last, ±0.1 kcal/mol)

**C(=C\[C@@]12CCO[C@@H]1CCN2)/c1cccc2c1CNCC2**

| conformer | shape | energy above the lowest (kcal/mol) |
| --- | --- | --- |
| 1 | C1-C2-C3-C4 127°; C2-C1-C11-C12 32° | 0.00 |
| 2 | C1-C2-C3-C4 119°; C2-C1-C11-C12 -34° | 0.33 |
| 3 | C1-C2-C3-C4 -93°; C2-C1-C11-C12 -34° | 0.77 |
| 4 | C1-C2-C3-C4 14°; C2-C1-C11-C12 38° | 1.01 |
| 5 | C1-C2-C3-C4 118°; C2-C1-C11-C12 148° | 1.70 |

**C(=C\[C@@]12CCO[C@H]1CCN2)/c1cccc2c1CNCC2**

| conformer | shape | energy above the lowest (kcal/mol) |
| --- | --- | --- |
| 1 | C1-C2-C3-C4 133°; C2-C1-C11-C12 -33° | 0.00 |
| 2 | C1-C2-C3-C4 132°; C2-C1-C11-C12 33° | 0.10 |
| 3 | C1-C2-C3-C4 123°; C2-C1-C11-C12 -31° | 0.20 |
| 4 | C1-C2-C3-C4 128°; C2-C1-C11-C12 8° | 0.62 |
| 5 | C1-C2-C3-C4 134°; C2-C1-C11-C12 149° | 0.87 |

**CC(=O)Nc1ccc2cc(S(C)(=O)=O)oc2c1**

| conformer | shape | energy above the lowest (kcal/mol) |
| --- | --- | --- |
| 1 | C1-C2-N4-C5 179°; C2-N4-C5-C6 -178°; C9-C10-S11-C12 118° | 0.00 |
| 2 | C1-C2-N4-C5 176°; C2-N4-C5-C6 -178°; C9-C10-S11-C12 116° | 0.03 |
| 3 | C1-C2-N4-C5 177°; C2-N4-C5-C6 9°; C9-C10-S11-C12 -114° | 0.94 |